**Enthalpies of isomers, calculated (gas phase, 298.15 K)**

C7H14N2O4 (±0.6 kcal/mol):

{"isomer": "COC(=O)COC(=O)NCN(C)C", "relative_enthalpy_kcal_per_mol": 9.7}
{"isomer": "CC(=O)OCOC(=O)NCN(C)C", "relative_enthalpy_kcal_per_mol": 3.1}
{"isomer": "COC[C@H](N)C(=O)NCCC(=O)O", "relative_enthalpy_kcal_per_mol": 0.0}
{"isomer": "COC(=O)CNC(=O)OCN(C)C", "relative_enthalpy_kcal_per_mol": 7.1}
{"isomer": "CC(C)(C)COC(=O)NC[N+](=O)[O-]", "relative_enthalpy_kcal_per_mol": 54.0}
{"isomer": "COC(=O)[C@H](N)C(=O)NCCCO", "relative_enthalpy_kcal_per_mol": 0.5}

C13H26Si (±0.2 kcal/mol):

{"isomer": "C[Si](C)(C)[C@H]1CCC[C@@H]2CCCC[C@@H]21", "relative_enthalpy_kcal_per_mol": 4.6}
{"isomer": "C[Si](C)(C)[C@H]1CCC[C@H]2CCCC[C@H]21", "relative_enthalpy_kcal_per_mol": 0.3}
{"isomer": "C[Si](C)(C)[C@H]1CCC[C@@H]2CCCC[C@H]21", "relative_enthalpy_kcal_per_mol": 0.0}
{"isomer": "C[Si](C)(C)[C@H]1CCC[C@H]2CCCC[C@@H]21", "relative_enthalpy_kcal_per_mol": 4.3}

C4H10NOP (±0.17 kcal/mol):

{"isomer": "C/C(=N\\O)P(C)C", "relative_enthalpy_kcal_per_mol": 0.0}
{"isomer": "C/C(=N/O)P(C)C", "relative_enthalpy_kcal_per_mol": 1.4}